## Heats of reaction, calculated (gas phase, 298.15 K, ±0.03 eV)

reaction	type	ΔH (eV)
C=CC(OCC=CS)c1ccc(N)cc1 + water, O = C=CC(OCCC(O)S)c1ccc(N)cc1	addition of water to the C=C bond	-0.476
CCC1CC(=O)N(CN)C1 + methane, C = ethane, CC + CC1CC(=O)N(CN)C1	exchange of groups with methane	0.121
CC(=O)Oc1cccc(OCC(N)=O)c1 + chlorine, ClCl = NC(=O)COc1cccc(OC(=O)CCl)c1 + hydrogen chloride, Cl	chlorination of a saturated carbon	-0.974
COC(O)(Cc1ccco1)C1CO1 = COC(=Cc1ccco1)C1CO1 + water, O	loss of water	0.646
C=C(C)C1C(=O)OCC1CC(C)=O + water, O = CC(=O)CC1COC(=O)C1C(C)CO	addition of water to the C=C bond	-0.344
O=P(O)(O)CCCCc1ccccc1 + chlorine, ClCl = O=P(O)(O)CC(Cl)CCc1ccccc1 + hydrogen chloride, Cl	chlorination of a saturated carbon	-1.333
CN(C)CC(Br)CN + methane, C = CCN(C)C + NCCBr	exchange of groups with methane	0.248